Electron affinities of radicals (calculated, isolated molecules, 298.15 K, ±1.9 kJ/mol)

| radical | anion | electron affinity (kJ/mol) |
| --- | --- | --- |
| [CH2]C(=O)N=CCCl | [CH2-]C(=O)N=CCCl | 222.9 |
| [CH2]C(=O)N=CCCO | [CH2-]C(=O)N=CCCO | 226.0 |
| CC(=O)N=CCC[O] | CC(=O)N=CCC[O-] | 245.7 |